Proton affinities of c1ccc(C2CCCC(c3ccccc3)O2)cc1 (computed, gas phase, 298.15 K, machine-learned potential, ±0.7 kcal/mol)

{"ion_formed": "c1ccc(C2CCCC(c3ccccc3)[OH+]2)cc1", "atom": "O", "proton_affinity_kcal_per_mol": 209.9}